## Bond dissociation enthalpies of C#CCC(Br)CCC(=C)C, calculated (gas phase, 298.15 K, from a machine-learned potential, ±2 kJ/mol)

bond,radicals formed,bond dissociation enthalpy (kJ/mol)
C-C,[C]#C + [CH2]C(Br)CCC(=C)C,515
C-C,C#C[CH2] + C=C(C)CC[CH]Br,330
C-Br,C#CC[CH]CCC(=C)C + bromine atom ([Br]),304
C-C,C#CC[CH]Br + [CH2]CC(=C)C,384
C-C,C#CCC([CH2])Br + [CH2]C(=C)C,318
C-C,C#CCC(Br)C[CH2] + C=[C]C,416
C-C,C#CCC(Br)CC[C]=C + methyl radical ([CH3]),417
C-H,[C]#CCC(Br)CCC(=C)C + hydrogen atom ([H]),558
C-H,C#C[CH]C(Br)CCC(=C)C + hydrogen atom ([H]),375
C-H,C#CC[C](Br)CCC(=C)C + hydrogen atom ([H]),414
C-H,C#CCC(Br)[CH]CC(=C)C + hydrogen atom ([H]),410
C-H,C#CCC(Br)C[CH]C(=C)C + hydrogen atom ([H]),366
C-H,[CH]=C(C)CCC(Br)CC#C + hydrogen atom ([H]),471
C-H,C#CCC(Br)CCC([CH2])=C + hydrogen atom ([H]),371